**Isomers (calculated, isolated molecules, 298.15 K)**

C11H11F3O2S (±3 kJ/mol):

isomer                                      ΔH relative to the lowest isomer listed (kJ/mol)
O=C(O)CCSCc1ccc(C(F)(F)F)cc1                0.0
CS[C@@H](Cc1ccc(C(F)(F)F)cc1)C(=O)O         3.3
CC(=O)O[C@@H](S)Cc1ccc(C(F)(F)F)cc1         17.6
O=C(CCc1ccccc1)SCOC(F)(F)F                  66.7
CS(=O)(=O)C/C=C/c1cccc(C(F)(F)F)c1          124.2
CS(=O)(=O)C/C=C/c1ccc(C(F)(F)F)cc1          124.5
COCOC(=S)Cc1ccc(C(F)(F)F)cc1                141.6
COc1ccc(CC(=S)OCC(F)(F)F)cc1                149.5
C[S@@](=O)/C=C(\O)Cc1ccc(C(F)(F)F)cc1       150.5
C=CS(=O)(=O)CCc1ccc(C(F)(F)F)cc1            152.8
CS(=O)(=O)[C@@H]1C[C@H]1c1ccc(C(F)(F)F)cc1  155.3

C10H12ClN5O3 (±1.2 kJ/mol):

isomer                                           ΔH relative to the lowest isomer listed (kJ/mol)
N#C[C@@H]1[C@@H](CNC(=O)O)N(Cc2ccon2)N[C@@H]1Cl  0.0
N#C[C@@H]1[C@H](Cl)NN(Cc2ccon2)[C@@H]1CNC(=O)O   1.2
N#C[C@H]1[C@@H](CNC(=O)O)N(Cc2ccon2)N[C@@H]1Cl   6.0
N#C[C@@H]1[C@@H](Cl)NN(Cc2ccon2)[C@H]1CNC(=O)O   8.1

C4H7NO3 (±1.5 kJ/mol):

isomer          ΔH relative to the lowest isomer listed (kJ/mol)
CC(=N)OCC(=O)O  0.0
N=C(CC=O)OCO    80.2

C7H14O2 (±1.7 kJ/mol):

isomer                   ΔH relative to the lowest isomer listed (kJ/mol)
CCOC(=O)CC(C)C           0.0
CC[C@@H]1CO[C@@H](CO)C1  85.3
COCC(C)(C)C(C)=O         89.3
COCCCCC(C)=O             98.4
C=CCCOCOCC               181.2

C13H17N (±1 kJ/mol):

isomer                     ΔH relative to the lowest isomer listed (kJ/mol)
CN(C)/C=C/c1cccc(C2CC2)c1  0.0
CN(C)/C=C\c1cccc(C2CC2)c1  17.5

C11H20O2 (±2 kJ/mol):

isomer                            ΔH relative to the lowest isomer listed (kJ/mol)
C=C(C)C[C@@H](OC(C)=O)C(C)(C)C    0.0
C=C(C)[C@@H](CC(C)(C)C)OC(C)=O    9.1
C=CC[C@@H](CC(C)(C)C)OC(C)=O      15.9
CC(=O)O[C@@H](CC1CCC1)C(C)C       38.9
CC(=O)O[C@@H](CC1CC1)C(C)(C)C     40.7
CC(C)[C@@H](O)/C=C\C(=O)C(C)(C)C  55.5
CC(C)(C)CC(=O)[C@@H](O)C1CCC1     79.7
O[C@@H](CC1CCC1)[C@@H](O)C1CCC1   180.4

C4H5FO3 (±0.8 kJ/mol):

isomer          ΔH relative to the lowest isomer listed (kJ/mol)
O=C(/C=C\O)OCF  0.0
O=C(/C=C/O)OCF  26.7

C9H17N (±0.8 kJ/mol):

isomer                      ΔH relative to the lowest isomer listed (kJ/mol)
N[C@@H]1CC[C@H](C2CCC2)C1   0.0
N[C@@H]1CC[C@@H](C2CCC2)C1  3.0